Distorted molecules: calculated positions (Å), relaxed positions (Å), forces (meV/Å, ±9) and work on the way back, half of force times distance (meV); atoms in the order of the SMILES, hydrogens last

## C=CO[C@@H](/C=C\CCl)c1ccc(F)cc1

C1: at (1.005, -3.125, 1.303); relaxed (0.974, -3.064, 1.289); force (-2739, 6831, -774); work (256)
C2: at (1.564, -2.618, 0.209); relaxed (1.532, -2.623, 0.162); force (274, -492, -2355); work (52)
O3: at (1.226, -1.455, -0.505); relaxed (1.290, -1.468, -0.506); force (340, -1254, 903); work (19)
C4: at (0.228, -0.550, 0.083); relaxed (0.314, -0.589, 0.040); force (3710, 562, -2523); work (203)
C5: at (0.928, 0.107, 1.244); relaxed (0.881, 0.147, 1.223); force (-2082, 128, -903); work (61)
C6: at (0.252, 0.386, 2.346); relaxed (0.284, 0.381, 2.393); force (1042, 1177, 3332); work (92)
C7: at (-1.133, -0.080, 2.798); relaxed (-1.063, -0.105, 2.797); force (2270, 927, 1606); work (67)
Cl8: at (-2.243, 1.298, 2.829); relaxed (-2.254, 1.245, 2.786); force (-297, -52, -66); work (4)
C9: at (-0.172, 0.397, -1.110); relaxed (-0.064, 0.401, -1.038); force (6824, -2546, 1242); work (408)
C10: at (0.794, 0.750, -2.081); relaxed (0.790, 0.682, -2.100); force (-2105, -999, -285); work (41)
C11: at (0.397, 1.637, -3.109); relaxed (0.440, 1.631, -3.055); force (5052, -1345, -598); work (97)
C12: at (-0.718, 2.275, -2.948); relaxed (-0.770, 2.286, -2.925); force (-6049, 2350, 1700); work (190)
F13: at (-1.160, 3.234, -3.842); relaxed (-1.114, 3.202, -3.846); force (640, -984, 693); work (29)
C14: at (-1.630, 2.012, -1.828); relaxed (-1.639, 2.033, -1.880); force (1602, 1673, -3657); work (105)
C15: at (-1.253, 1.082, -0.932); relaxed (-1.275, 1.083, -0.934); force (-4376, 1857, 685); work (48)
H16: at (1.254, -4.013, 1.604); relaxed (1.281, -4.027, 1.663); force (1284, -4700, 1904); work (106)
H17: at (0.258, -2.441, 1.854); relaxed (0.241, -2.512, 1.854); force (1253, -1668, -649); work (49)
H18: at (2.273, -3.288, -0.399); relaxed (2.279, -3.199, -0.364); force (-975, 1516, 866); work (80)
H19: at (-0.584, -1.125, 0.322); relaxed (-0.571, -1.168, 0.313); force (-2180, -1242, 927); work (8)
H20: at (1.918, 0.475, 1.079); relaxed (1.868, 0.560, 1.045); force (388, 78, -114); work (-4)
H21: at (0.847, 0.985, 3.162); relaxed (0.801, 0.988, 3.125); force (-1356, -1133, -1512); work (57)
H22: at (-1.467, -0.859, 2.205); relaxed (-1.462, -0.865, 2.136); force (-1120, -1168, -1393); work (49)
H23: at (-1.070, -0.503, 3.834); relaxed (-1.060, -0.481, 3.816); force (-17, 645, -823); work (14)
H24: at (1.644, 0.117, -2.160); relaxed (1.726, 0.150, -2.187); force (768, 0, -89); work (33)
H25: at (1.104, 1.907, -3.927); relaxed (1.086, 1.861, -3.889); force (-754, -380, 676); work (28)
H26: at (-2.539, 2.554, -1.867); relaxed (-2.575, 2.567, -1.815); force (-678, 357, 426); work (26)
H27: at (-1.876, 0.874, -0.105); relaxed (-1.939, 0.886, -0.102); force (-719, -138, 781); work (23)

Sum of the work: 2141 meV. Energy above the relaxed shape: 2098 meV

## CC(=O)[C@@H]1C[C@H]1/C=C/CCl

C1: at (-1.890, 1.389, 2.611); relaxed (-1.893, 1.401, 2.602); force (-344, 1760, 262); work (10)
C2: at (-1.962, 1.064, 1.162); relaxed (-1.954, 1.047, 1.141); force (-520, -819, -2192); work (28)
O3: at (-3.015, 0.968, 0.521); relaxed (-3.003, 0.981, 0.534); force (1166, 330, 1154); work (17)
C4: at (-0.652, 0.779, 0.445); relaxed (-0.656, 0.776, 0.469); force (-668, 559, 850); work (11)
C5: at (-0.500, 1.144, -1.025); relaxed (-0.536, 1.153, -0.991); force (-1695, 312, 428); work (39)
C6: at (-0.658, -0.264, -0.632); relaxed (-0.657, -0.280, -0.631); force (-810, -822, -309); work (6)
C7: at (0.422, -1.234, -0.720); relaxed (0.486, -1.213, -0.705); force (3351, 1005, -1343); work (108)
C8: at (1.617, -1.030, -1.383); relaxed (1.603, -1.012, -1.407); force (-2894, -96, 1048); work (7)
C9: at (2.744, -1.946, -1.407); relaxed (2.732, -1.978, -1.411); force (-735, -2732, 1262); work (46)
Cl10: at (4.164, -1.264, -0.673); relaxed (4.191, -1.246, -0.654); force (1099, 684, 487); work (26)
H11: at (-2.915, 1.604, 2.995); relaxed (-2.892, 1.584, 2.983); force (920, -130, -212); work (13)
H12: at (-1.210, 2.288, 2.733); relaxed (-1.270, 2.285, 2.742); force (-855, -855, -48); work (27)
H13: at (-1.424, 0.600, 3.169); relaxed (-1.424, 0.587, 3.155); force (158, -519, 219); work (2)
H14: at (0.216, 0.853, 1.063); relaxed (0.240, 0.844, 1.069); force (518, -31, 138); work (7)
H15: at (0.441, 1.537, -1.313); relaxed (0.424, 1.530, -1.312); force (560, 177, -304); work (-6)
H16: at (-1.416, 1.598, -1.419); relaxed (-1.407, 1.625, -1.419); force (608, -32, -43); work (2)
H17: at (-1.652, -0.702, -0.760); relaxed (-1.638, -0.712, -0.781); force (214, 339, -113); work (1)
H18: at (0.392, -2.097, -0.127); relaxed (0.394, -2.126, -0.126); force (-427, -1225, 768); work (18)
H19: at (1.732, -0.166, -1.978); relaxed (1.728, -0.116, -2.003); force (70, 981, -541); work (31)
H20: at (2.518, -2.890, -0.795); relaxed (2.498, -2.871, -0.841); force (203, 1254, -1034); work (34)
H21: at (3.018, -2.238, -2.402); relaxed (3.034, -2.253, -2.417); force (82, -140, -476); work (5)

Sum of the work: 430 meV. Energy above the relaxed shape: 435 meV